Enthalpies of isomers (computed, gas phase, 298.15 K)

C5H11NO (±0.7 kJ/mol):

isomer	enthalpy above the lowest of these (kJ/mol)
CC(C)/C=[N+](/C)[O-]	0.0
CC(C)/C=[N+](\C)[O-]	23.1

C7H10OSi (±1.7 kJ/mol):

isomer	enthalpy above the lowest of these (kJ/mol)
C#C/C=C/OCC(=C)[SiH3]	486.4
O[SiH2]Cc1ccccc1	0.0
O=C/C=C/C=C/C=C/[SiH3]	316.5
CC#CCO[SiH2]C#CC	347.0
C=C/C=C(\C=C)C(=O)[SiH3]	364.2
[SiH3]COc1ccccc1	222.6
[SiH3]OCc1ccccc1	95.0
C[SiH2]Oc1ccccc1	29.2
C#CC(=C)CO/C=C/[SiH3]	474.1
C=C/C=C(\[SiH3])C(=O)C=C	329.2
[SiH3]C/C=C/c1ccco1	266.8
CO[SiH2]c1ccccc1	69.3

C5H10N2O3 (±0.8 kJ/mol):

isomer	enthalpy above the lowest of these (kJ/mol)
O=[N+]([O-])N[C@@H]1CCC[C@H]1O	0.0
O=[N+]([O-])N[C@@H]1CCC[C@@H]1O	1.8

C12H19N5O4S (±1.3 kJ/mol):

isomer	enthalpy above the lowest of these (kJ/mol)
NS(=O)(=O)[C@@H]1C[C@@H]2CCN[C@H]2[C@]1(CO)NC(=O)n1cccn1	33.8
NS(=O)(=O)[C@@H]1C[C@H]2CCN[C@@H]2[C@@]1(CO)NC(=O)n1cccn1	33.6
NS(=O)(=O)[C@@H]1C[C@@H]2CCN[C@H]2[C@@]1(CO)NC(=O)n1cccn1	33.5
NS(=O)(=O)[C@@H]1C[C@@H]2CCN[C@@H]2[C@]1(CO)NC(=O)n1cccn1	0.0